Calculated tautomers (gas phase, 298.15 K, ±0.6 kcal/mol)

tautomer A: tautomer B, ΔH (A to B) (kcal/mol), ΔG (A to B) (kcal/mol), B at equilibrium (%)
- CP(C)C=CC(O)=CC(C)(C)C: CP(C)C=CC(=O)CC(C)(C)C, -8.1, -8.6, >99
- CS(=O)(=O)C=CC(O)=CS(C)(=O)=O: CS(=O)(=O)C=CC(=O)CS(C)(=O)=O, -1.2, -1.7, 95